Geometry and vibrations, calculated (gas phase, Å, at the energy minimum):

COc1nc(O)ncc1Cc1cc([N+](=O)[O-])cc(/C=N/O)c1C, C14H14N4O5:

Harmonic vibrations (cm^-1): 17, 27, 37, 41, 55, 88, 97, 115, 124, 135, 144, 152, 174, 203, 226, 249, 257, 279, 321, 343, 353, 362, 392, 409, 430, 432, 469, 484, 504, 538, 547, 557, 575, 586, 605, 639, 660, 736, 750, 762, 776, 780, 808, 820, 837, 924, 936, 940, 950, 966, 980, 981, 1002, 1013, 1053, 1062, 1087, 1113, 1175, 1184, 1207, 1210, 1217, 1251, 1260, 1277, 1284, 1300, 1324, 1339, 1351, 1384, 1405, 1416, 1437, 1445, 1471, 1483, 1492, 1494, 1496, 1502, 1508, 1516, 1526, 1585, 1632, 1634, 1655, 1657, 1675, 3044, 3054, 3066, 3099, 3116, 3150, 3152, 3159, 3168, 3179, 3232, 3240, 3799, 3838
Zero-point energy: 735.6 kJ/mol
Entropy at 298.15 K (vibrations below 60 cm^-1 counted as 60): 634.5 J/(mol K)
Rotational constants (GHz): 0.343, 0.165, 0.127

37
COc1nc(O)ncc1Cc1cc([N+](=O)[O-])cc(/C=N/O)c1C
C 3.0840 -2.7570 0.4219
C -0.7352 0.9264 1.0102
H -3.6914 1.2456 -0.6707
H 2.4948 -2.0145 -3.3397
H 0.9074 -2.5308 -2.7492
H 0.2899 1.7052 -2.1400
O 3.5132 -4.0227 0.4909
H 3.8735 -4.1324 1.3777
N -2.2597 1.8231 -2.8430
C -3.0611 0.6182 1.8592
H 1.0271 -1.1331 -3.8577
C 0.1426 1.2021 -0.0530
C 2.1180 -1.1697 -0.8312
C 1.5048 -1.6743 -3.0490
C -1.7391 1.5209 -1.5039
O -1.4467 1.9935 -3.7413
H 2.8924 -0.1147 2.2472
H -5.9041 0.7884 2.6649
H 2.0969 1.6287 -0.7631
C -0.2122 0.6252 2.3895
H -2.7156 0.1120 2.7545
O 1.5952 -0.7303 -1.9747
N 2.5545 -2.4115 -0.7513
C -2.6286 1.2399 -0.4893
H -0.2135 -0.4486 2.5861
C -2.1230 0.9405 0.7758
H -0.8187 1.1064 3.1535
O -3.4719 1.8833 -2.9808
C 2.1803 -0.2501 0.2359
H 1.9623 1.7262 0.9797
C 1.6480 1.1512 0.1079
C -0.3688 1.5033 -1.3102
N 3.2332 -2.0027 1.4965
H 0.8064 0.9765 2.5152
C 2.7718 -0.7464 1.3751
O -5.0100 0.5008 2.8640
N -4.2968 0.9215 1.7427

COc1nc(O)sc1C(N)=O, C5H6N2O3S:

Harmonic vibrations (cm^-1): 58, 77, 113, 158, 172, 192, 215, 257, 293, 357, 383, 394, 421, 498, 576, 604, 619, 626, 706, 708, 770, 791, 980, 1095, 1136, 1162, 1179, 1185, 1222, 1353, 1420, 1442, 1491, 1497, 1510, 1546, 1606, 1633, 1730, 3061, 3145, 3175, 3599, 3745, 3791
Zero-point energy: 315.2 kJ/mol
Entropy at 298.15 K (vibrations below 60 cm^-1 counted as 60): 435.2 J/(mol K)
Rotational constants (GHz): 1.232, 0.947, 0.537

17
COc1nc(O)sc1C(N)=O
H 0.8330 0.9460 2.0954
H -2.0488 -1.6425 0.9619
H -0.5680 -2.6105 0.8222
S 0.5498 1.1671 -2.1693
H -1.3211 -1.4898 -3.3036
N 1.2970 1.7412 1.6973
C -0.1251 -0.1623 -0.1207
C -1.0365 -1.7743 1.3348
H -1.0454 -1.9422 2.4058
H 1.8202 2.3753 2.2708
O 1.9070 2.8735 -0.1722
C 0.5847 0.9621 -0.4496
C -0.3992 -0.2541 -2.2664
N -0.6886 -0.8605 -1.1501
O -0.2736 -0.5802 1.1478
C 1.3209 1.9411 0.3567
O -0.8063 -0.6900 -3.4609

COc1nc(OC(=O)c2ncon2)n([Si](C)(C)C)n1, C9H13N5O4Si:

Harmonic vibrations (cm^-1): 12, 30, 33, 53, 57, 74, 104, 110, 148, 155, 164, 176, 182, 192, 199, 218, 232, 236, 250, 267, 289, 329, 395, 434, 463, 489, 607, 632, 646, 656, 688, 690, 706, 712, 716, 761, 782, 784, 804, 810, 872, 878, 878, 882, 912, 939, 978, 997, 1013, 1111, 1125, 1130, 1166, 1189, 1207, 1232, 1294, 1295, 1300, 1308, 1388, 1410, 1449, 1453, 1460, 1463, 1466, 1471, 1481, 1485, 1497, 1510, 1513, 1576, 1576, 1608, 1846, 3030, 3033, 3034, 3050, 3108, 3116, 3118, 3125, 3125, 3127, 3131, 3174, 3283
Zero-point energy: 616.6 kJ/mol
Entropy at 298.15 K (vibrations below 60 cm^-1 counted as 60): 617.9 J/(mol K)
Rotational constants (GHz): 0.568, 0.213, 0.175

32
COc1nc(OC(=O)c2ncon2)n([Si](C)(C)C)n1
O -0.5079 -1.2611 3.8963
H 0.7756 2.0358 -2.4640
H 2.5875 1.7335 1.4284
C -0.4773 -1.9528 -1.3875
H -1.4242 -3.4910 -5.5313
C 0.3859 1.2021 -1.8764
H 2.9500 0.6858 0.0543
C -1.1062 -2.1968 -2.7112
O 0.5759 -2.3958 -1.0509
N 0.1874 0.2301 2.2351
N -0.0408 0.2240 0.8658
H 0.0605 -0.8930 5.7888
N -1.0816 -1.5686 1.6669
H 1.2580 -0.3989 4.5600
N -2.1466 -1.5268 -3.1294
H 0.1965 3.9876 -0.0234
H 2.9579 2.4414 -0.1502
O -1.2581 -1.1282 -0.6414
H 0.9251 0.3064 -2.1879
Si 0.6597 1.5706 -0.0780
C -0.7912 -0.8574 0.6133
N -0.6063 -3.1172 -3.5984
H -0.2018 0.5767 4.8095
C 0.2009 -0.4346 4.8168
O -2.3619 -2.0431 -4.4001
C -0.2245 3.1062 0.4628
H -0.1304 3.2340 1.5412
H -0.6686 1.0829 -2.1235
C 2.4590 1.6120 0.3535
C -1.4169 -2.9696 -4.5903
C -0.4500 -0.8517 2.6346
H -1.2854 3.0577 0.2167

COc1nc(O[C@H](/C=C/Cl)B(O)O)c(C#N)nc1CCO, C11H13BClN3O5:

Harmonic vibrations (cm^-1): 20, 23, 44, 48, 61, 68, 74, 100, 122, 138, 140, 146, 155, 177, 190, 208, 227, 264, 273, 288, 300, 332, 351, 412, 425, 456, 484, 502, 515, 533, 546, 553, 571, 582, 608, 651, 683, 715, 735, 755, 782, 796, 842, 863, 886, 897, 963, 978, 994, 1028, 1032, 1039, 1069, 1094, 1104, 1167, 1179, 1193, 1212, 1221, 1229, 1255, 1261, 1265, 1315, 1324, 1384, 1388, 1390, 1407, 1433, 1435, 1460, 1468, 1478, 1498, 1501, 1510, 1517, 1604, 1617, 1681, 2281, 3028, 3039, 3050, 3063, 3080, 3109, 3146, 3183, 3184, 3232, 3801, 3849, 3856
Zero-point energy: 658.7 kJ/mol
Entropy at 298.15 K (vibrations below 60 cm^-1 counted as 60): 647.1 J/(mol K)
Rotational constants (GHz): 0.437, 0.160, 0.125

34
COc1nc(O[C@H](/C=C/Cl)B(O)O)c(C#N)nc1CCO
Cl -4.5423 -3.4865 -2.8588
H 4.2012 -1.0235 0.3481
H -2.3324 -3.0648 -2.0847
H -0.8313 3.0225 0.3025
H -2.7916 -0.3424 0.1608
H -4.5282 -0.9707 -1.5615
C -3.2953 -2.5800 -2.0850
H 4.9718 0.3357 2.6609
C 1.8960 0.2326 1.1135
C 0.6756 0.9401 0.9721
H 3.3997 1.7169 1.3315
C 1.0719 -2.7766 -0.6824
N -0.3704 0.4490 0.3359
O 0.6136 2.1516 1.5169
H -3.0200 2.5976 -1.9300
H -0.9433 0.1406 -2.8786
O 4.8319 -0.4757 0.8247
B -2.3066 0.8197 -1.6620
C 4.2088 -0.1381 2.0467
C -0.6207 2.8617 1.3568
C 3.0509 0.8286 1.8633
H -1.4407 2.3048 1.8029
H 2.6949 1.1733 2.8371
O -3.1229 1.8522 -1.3337
C -3.5328 -1.3952 -1.5318
O -1.4271 0.9472 -2.6889
N 2.0030 -0.9651 0.5695
H 3.8647 -1.0348 2.5692
C 0.9497 -1.4807 -0.0859
O -1.2627 -1.3117 -0.8529
C -0.2400 -0.7646 -0.1913
H -0.4718 3.8049 1.8686
N 1.1380 -3.8180 -1.1845
C -2.4916 -0.5508 -0.8689

COc1nc(OC(F)(F)F)ncc1O, C6H5F3N2O3:

Harmonic vibrations (cm^-1): 33, 67, 117, 124, 153, 167, 187, 250, 286, 338, 375, 390, 403, 446, 471, 523, 552, 584, 627, 643, 712, 722, 793, 818, 823, 906, 947, 1032, 1065, 1186, 1204, 1234, 1246, 1253, 1269, 1279, 1283, 1315, 1429, 1451, 1464, 1496, 1509, 1536, 1653, 1664, 3069, 3155, 3186, 3206, 3803
Zero-point energy: 325.6 kJ/mol
Entropy at 298.15 K (vibrations below 60 cm^-1 counted as 60): 457.7 J/(mol K)
Rotational constants (GHz): 1.465, 0.390, 0.326

19
COc1nc(OC(F)(F)F)ncc1O
H 2.1943 -1.4247 1.6857
C -2.0718 2.2096 0.6663
H -1.5881 2.7396 -0.1496
H -2.5940 2.8983 1.3195
H -2.7525 1.4675 0.2591
O 0.0866 -0.8908 -2.1309
F 2.1177 -1.5285 -2.8139
F 0.6970 -3.0389 -2.2386
H 0.1569 1.0744 3.2299
C -0.3283 0.6474 0.9091
O -1.0876 1.5778 1.4960
C 0.6439 0.0437 1.7270
C 0.8296 -1.8335 -2.7714
C 1.4238 -0.9120 1.1276
F 0.3737 -1.8776 -4.0129
N 1.2674 -1.2536 -0.1685
O 0.7990 0.3863 3.0275
N -0.4954 0.3297 -0.3536
C 0.3277 -0.6146 -0.8083

COc1nc(OC)c(N(C)c2ncsn2)o1, C8H10N4O3S:

Harmonic vibrations (cm^-1): 29, 39, 48, 70, 103, 111, 132, 157, 181, 210, 231, 234, 268, 275, 302, 326, 394, 457, 500, 503, 563, 594, 662, 700, 721, 746, 757, 761, 812, 858, 865, 876, 992, 1005, 1048, 1101, 1104, 1141, 1155, 1182, 1185, 1191, 1230, 1237, 1273, 1327, 1358, 1407, 1428, 1446, 1477, 1482, 1492, 1496, 1497, 1503, 1510, 1511, 1519, 1571, 1655, 1747, 3036, 3042, 3064, 3111, 3119, 3147, 3158, 3164, 3185, 3231
Zero-point energy: 508.5 kJ/mol
Entropy at 298.15 K (vibrations below 60 cm^-1 counted as 60): 528.2 J/(mol K)
Rotational constants (GHz): 0.853, 0.289, 0.261

26
COc1nc(OC)c(N(C)c2ncsn2)o1
O -0.0189 0.2348 -1.5330
H 0.3527 -0.2825 2.6009
S -4.0999 0.6233 1.8352
C -2.7846 1.7040 1.7841
H -2.8231 2.7118 2.1674
N 2.0687 0.5529 -0.8018
C 2.7051 1.7733 -3.1334
N -3.2409 -0.5733 1.0960
H 3.4318 0.9699 -3.0456
C -2.0328 -0.0999 0.8645
H -0.5724 -2.7553 -0.4575
H 2.9277 2.5405 -2.3963
C 1.3413 -0.0966 0.1809
H -1.9716 -2.7435 0.6420
H -2.1516 -2.1575 -1.0152
C 1.2045 0.7042 -1.7509
N -1.0656 -0.8928 0.2916
C -1.4697 -2.2177 -0.1664
C 1.1758 -0.9493 2.3455
H 0.7798 -1.9172 2.0381
C 0.0687 -0.3110 -0.2330
H 1.8329 -1.0751 3.1989
O 1.3812 1.2655 -2.9306
O 1.9790 -0.3805 1.3191
H 2.7035 2.1870 -4.1345
N -1.7215 1.1851 1.2338